**Electron affinities of radicals, computed (gas phase, 298.15 K, ±0.6 kcal/mol)**

radical,anion,electron affinity (kcal/mol)
CC1S[C](C#N)CC1Cc1ccc2scnc2c1[N+](=O)[O-],CC1S[C-](C#N)CC1Cc1ccc2scnc2c1[N+](=O)[O-],42.0
CC1SCC1CC[O],CC1SCC1CC[O-],49.8